Calculated isomers of C10H18OS (gas phase, 298.15 K, ±0.2 kcal/mol):

isomer	relative enthalpy (kcal/mol)
CC[C@@]12CCCCC[C@@H]1COS2	0.0
CC[C@@]12CCCCC[C@H]1COS2	2.4